Conformers (calculated, gas phase, atoms numbered as in the SMILES, hydrogens last, ±0.1 kcal/mol):

C[P@@](CNC(=O)Nc1cc2ccoc2nn1)ONc1ccccn1:

conformer: shape | ΔE (kcal/mol)
1: C1-P2-C3-N4 44°; P2-C3-N4-C5 120°; C3-N4-C5-O6 4°; N4-C5-N7-C8 5°; C5-N7-C8-C9 176°; hydrogen bond N4-H···N16 1.89 Å | 0.00
2: C1-P2-C3-N4 44°; P2-C3-N4-C5 119°; C3-N4-C5-O6 5°; N4-C5-N7-C8 177°; C5-N7-C8-C9 3° | 2.87
3: C1-P2-C3-N4 169°; P2-C3-N4-C5 75°; C3-N4-C5-O6 17°; N4-C5-N7-C8 166°; C5-N7-C8-C9 23° | 3.40
4: C1-P2-C3-N4 -72°; P2-C3-N4-C5 92°; C3-N4-C5-O6 -157°; N4-C5-N7-C8 177°; C5-N7-C8-C9 10° | 3.77
5: C1-P2-C3-N4 -88°; P2-C3-N4-C5 179°; C3-N4-C5-O6 166°; N4-C5-N7-C8 -177°; C5-N7-C8-C9 -1° | 4.30

C[P@@](CNC(=O)c1ccncn1)c1cc[nH]c1:

1: C1-P2-C3-N4 53°; P2-C3-N4-C5 -105°; C3-N4-C5-O6 -8°; N4-C5-C7-C8 176°; C1-P2-C13-C14 170° | 0.00
2: C1-P2-C3-N4 51°; P2-C3-N4-C5 -104°; C3-N4-C5-O6 -8°; N4-C5-C7-C8 174°; C1-P2-C13-C14 162° | 0.03
3: C1-P2-C3-N4 -69°; P2-C3-N4-C5 105°; C3-N4-C5-O6 2°; N4-C5-C7-C8 -178°; C1-P2-C13-C14 -45° | 1.06
4: C1-P2-C3-N4 165°; P2-C3-N4-C5 113°; C3-N4-C5-O6 5°; N4-C5-C7-C8 -178°; C1-P2-C13-C14 -47° | 1.12

C[P@@](CNC(C)(C)C)[C@@H]1CS[C@@H](C(F)(F)F)[C@@H]1C#CC(F)(F)F:

1: C1-P2-C3-N4 52°; P2-C3-N4-C5 167°; C3-N4-C5-C6 -73°; C1-P2-C9-C10 -171°; S11-C12-C13-F14 -176° | 0.00
2: C1-P2-C3-N4 41°; P2-C3-N4-C5 174°; C3-N4-C5-C6 -68°; C1-P2-C9-C10 -72°; S11-C12-C13-F14 -56° | 0.92
3: C1-P2-C3-N4 52°; P2-C3-N4-C5 -165°; C3-N4-C5-C6 -53°; C1-P2-C9-C10 -172°; S11-C12-C13-F14 -175° | 1.03
4: C1-P2-C3-N4 53°; P2-C3-N4-C5 170°; C3-N4-C5-C6 -68°; C1-P2-C9-C10 92°; S11-C12-C13-F14 -57° | 1.37
5: C1-P2-C3-N4 51°; P2-C3-N4-C5 173°; C3-N4-C5-C6 55°; C1-P2-C9-C10 78°; S11-C12-C13-F14 -176° | 1.43

C[P@@](CNC(C)(C)C)[C@@H]1CS[C@@H](C(F)(F)F)[C@H]1C#CC(F)(F)F:

1: C1-P2-C3-N4 57°; P2-C3-N4-C5 177°; C3-N4-C5-C6 53°; C1-P2-C9-C10 -154°; S11-C12-C13-F14 71° | 0.00
2: C1-P2-C3-N4 177°; P2-C3-N4-C5 -169°; C3-N4-C5-C6 -51°; C1-P2-C9-C10 100°; S11-C12-C13-F14 -167° | 0.76
3: C1-P2-C3-N4 174°; P2-C3-N4-C5 -172°; C3-N4-C5-C6 67°; C1-P2-C9-C10 100°; S11-C12-C13-F14 -167° | 0.77
4: C1-P2-C3-N4 55°; P2-C3-N4-C5 174°; C3-N4-C5-C6 171°; C1-P2-C9-C10 -26°; S11-C12-C13-F14 -49° | 1.49
5: C1-P2-C3-N4 50°; P2-C3-N4-C5 -173°; C3-N4-C5-C6 -175°; C1-P2-C9-C10 -158°; S11-C12-C13-F14 71° | 1.51

C[P@@](CNC(C)(C)C)[C@@H]1CS[C@H](C(F)(F)F)[C@@H]1C#CC(F)(F)F:

1: C1-P2-C3-N4 50°; P2-C3-N4-C5 163°; C3-N4-C5-C6 171°; C1-P2-C9-C10 -177°; S11-C12-C13-F14 65° | 0.00
2: C1-P2-C3-N4 49°; P2-C3-N4-C5 160°; C3-N4-C5-C6 172°; C1-P2-C9-C10 -179°; S11-C12-C13-F14 -177° | 0.03
3: C1-P2-C3-N4 177°; P2-C3-N4-C5 -178°; C3-N4-C5-C6 -52°; C1-P2-C9-C10 178°; S11-C12-C13-F14 -56° | 0.20
4: C1-P2-C3-N4 -76°; P2-C3-N4-C5 179°; C3-N4-C5-C6 -66°; C1-P2-C9-C10 -179°; S11-C12-C13-F14 -177° | 1.08
5: C1-P2-C3-N4 53°; P2-C3-N4-C5 -164°; C3-N4-C5-C6 -173°; C1-P2-C9-C10 -171°; S11-C12-C13-F14 -56° | 1.17

C[P@@](CN[C@H]1CC[C@H]2SCC[C@@H]2C1)c1ncc(C=O)o1:

1: C1-P2-C3-N4 150°; P2-C3-N4-C5 177°; C3-N4-C5-C6 47°; C1-P2-C14-N15 141°; C16-C17-C18-O19 0°; N4 on C5 axial; S9 on C8 equatorial; C11 on C12 equatorial | 0.00
2: C1-P2-C3-N4 178°; P2-C3-N4-C5 -179°; C3-N4-C5-C6 63°; C1-P2-C14-N15 29°; C16-C17-C18-O19 4°; N4 on C5 axial; S9 on C8 equatorial; C11 on C12 equatorial | 0.50
3: C1-P2-C3-N4 -79°; P2-C3-N4-C5 174°; C3-N4-C5-C6 65°; C1-P2-C14-N15 25°; C16-C17-C18-O19 -178°; N4 on C5 axial; S9 on C8 equatorial; C11 on C12 equatorial | 1.27
4: C1-P2-C3-N4 -76°; P2-C3-N4-C5 170°; C3-N4-C5-C6 61°; C1-P2-C14-N15 -132°; C16-C17-C18-O19 179°; N4 on C5 axial; S9 on C8 equatorial; C11 on C12 equatorial | 1.35
5: C1-P2-C3-N4 -75°; P2-C3-N4-C5 180°; C3-N4-C5-C6 168°; C1-P2-C14-N15 100°; C16-C17-C18-O19 179°; N4 on C5 axial; S9 on C8 equatorial; C11 on C12 equatorial | 1.65